# Bond lengths and angles of O=C[C@@H](/C=C/Br)C(=O)O, computed (isolated molecules, atoms numbered as in the SMILES, hydrogens last)

bond: length (Å)
- O1=C2: 1.202
- C2-C3: 1.527
- C3-C4: 1.506
- C4=C5: 1.328
- C5-Br6: 1.877
- C3-C7: 1.511
- C7=O8: 1.203
- C7-O9: 1.341

angle: value (degrees)
- O1-C2-C3: 122.6
- C2-C3-C4: 108.3
- C2-C3-C7: 108.5
- C4-C3-C7: 109.0
- C3-C4-C5: 121.4
- C4-C5-Br6: 122.4
- C3-C7-O8: 123.8
- C3-C7-O9: 112.4
- O8-C7-O9: 123.9